# Calculated enthalpies of homolysis (gas phase, 298.15 K, ±0.5 kcal/mol)

## NS(=O)(=O)c1ccco1

bond: radicals formed | enthalpy of homolysis (kcal/mol)
C-H: NS(=O)(=O)c1[c]cco1 + hydrogen atom, [H] | 119.9
C-H: NS(=O)(=O)c1c[c]co1 + hydrogen atom, [H] | 118.5
C-H: NS(=O)(=O)c1cc[c]o1 + hydrogen atom, [H] | 118.5
N-H: [NH]S(=O)(=O)c1ccco1 + hydrogen atom, [H] | 106.8
C-S: N[S](=O)=O + [c]1ccco1 | 86.6
N-S: amino radical, [NH2] + O=[S](=O)c1ccco1 | 76.6

## NS(=O)(=O)c1cccs1

C-H: NS(=O)(=O)c1cc[c]s1 + hydrogen atom, [H] | 117.7
C-H: NS(=O)(=O)c1[c]ccs1 + hydrogen atom, [H] | 117.3
C-H: NS(=O)(=O)c1c[c]cs1 + hydrogen atom, [H] | 115.9
N-H: [NH]S(=O)(=O)c1cccs1 + hydrogen atom, [H] | 106.2
C-S: N[S](=O)=O + [c]1cccs1 | 87.7
N-S: amino radical, [NH2] + O=[S](=O)c1cccs1 | 77.0